Computed forces (±0.009 eV/Å), one bond to hydrogen stretched or pressed. Atoms in the order of the SMILES, hydrogens last

| molecule | bond | relaxed length (Å) | length (Å) | force on H, away from its neighbour (eV/Å) | energy above the relaxed shape (eV) |
| --- | --- | --- | --- | --- | --- |
| O=C(O)CCCl | C4–H9 | 1.090 | 1.198 | -2.646 | 0.160 |
| C=C[C@H](O)O/C=C\C(C)=O | C2–H13 | 1.083 | 1.191 | -2.774 | 0.165 |
| CC(C)CC(=O)/C=C(\O)C(=O)O | C7–H22 | 1.078 | 1.293 | -4.320 | 0.568 |
| Cc1ccc(-c2cc(=O)cco2)cc1 | C7–H20 | 1.078 | 1.294 | -4.283 | 0.562 |
| [SiH3]CO/C=C\C1CC1 | Si1–H9 | 1.476 | 1.771 | -2.877 | 0.526 |
| CC(C)C(=O)C(=O)N(C)C | C2–H14 | 1.092 | 0.960 | 6.394 | 0.371 |